Isomers (computed, gas phase, 298.15 K)

C7H10N2O3 (±2 kJ/mol):

isomer: relative enthalpy (kJ/mol)
COC(=O)C[C@H](C#N)NC(C)=O: 0
COC(=O)COC(=N)CCC#N: 75
CN(C)N(C(=O)O)c1ccco1: 178

C6H10O2S (±0.8 kJ/mol):

C=C[C@H](O)S/C=C\CO: 0
C=C[C@H](O)S/C=C/CO: 0

C9H9NO2 (±2 kJ/mol):

NC(=O)c1ccc2c(c1)CCO2: 0
OCCc1nc2ccccc2o1: 35
COc1c(C)ccc2ocnc12: 91
N[C@H](C=O)c1ccccc1C=O: 93
N#Cc1cc(CO)ccc1CO: 95
COc1cc(OC#N)ccc1C: 176
Cc1cc(C=O)cc(/C=N/O)c1: 192
CC(=O)c1ccccc1/C=N/O: 194
Cc1ccc(/C=N/O)c(C=O)c1: 203
O=[N+]([O-])[C@H]1CCc2ccccc21: 265
O=[N+]([O-])c1ccc2c(c1)CCC2: 271
O=[N+]([O-])c1cccc2c1CCC2: 274